Proton affinities (calculated, isolated molecules, 298.15 K, ±0.4 kcal/mol):

N#Cc1cocc1O

ion formed	atom	proton affinity (kcal/mol)
[NH+]#Cc1cocc1O	N	192.1
N#Cc1cocc1[OH2+]	O	161.8

CN=C(CF)OC

ion formed	atom	proton affinity (kcal/mol)
C[NH+]=C(CF)OC	N	222.4
CN=C(CF)[OH+]C	O	185.7